Conformers, calculated (gas phase, atoms numbered as in the SMILES, hydrogens last, ±0.004 eV)

CCCCOOC

conformer: shape, relative energy (eV)
- 1: C1-C2-C3-C4 -178°; C2-C3-C4-O5 62°; C3-C4-O5-O6 72°; C4-O5-O6-C7 -132°, 0.000
- 2: C1-C2-C3-C4 179°; C2-C3-C4-O5 -60°; C3-C4-O5-O6 -67°; C4-O5-O6-C7 -125°, 0.001
- 3: C1-C2-C3-C4 178°; C2-C3-C4-O5 66°; C3-C4-O5-O6 -180°; C4-O5-O6-C7 119°, 0.006
- 4: C1-C2-C3-C4 177°; C2-C3-C4-O5 63°; C3-C4-O5-O6 -179°; C4-O5-O6-C7 -122°, 0.011
- 5: C1-C2-C3-C4 180°; C2-C3-C4-O5 180°; C3-C4-O5-O6 -179°; C4-O5-O6-C7 -123°, 0.013

CCCCP(=O)(O)O

- 1: C1-C2-C3-C4 -179°; C2-C3-C4-P5 -70°; C3-C4-P5-O6 62°; C4-P5-O7-H18 -141°; C4-P5-O8-H19 146°, 0.000
- 2: C1-C2-C3-C4 -64°; C2-C3-C4-P5 -176°; C3-C4-P5-O6 57°; C4-P5-O7-H18 -142°; C4-P5-O8-H19 141°, 0.001
- 3: C1-C2-C3-C4 -176°; C2-C3-C4-P5 -66°; C3-C4-P5-O6 -41°; C4-P5-O7-H18 -163°; C4-P5-O8-H19 118°, 0.022
- 4: C1-C2-C3-C4 58°; C2-C3-C4-P5 65°; C3-C4-P5-O6 44°; C4-P5-O7-H18 -146°; C4-P5-O8-H19 140°, 0.033
- 5: C1-C2-C3-C4 176°; C2-C3-C4-P5 66°; C3-C4-P5-O6 164°; C4-P5-O7-H18 -132°; C4-P5-O8-H19 151°, 0.035

CCCCP(=O)(OC)OC

- 1: C1-C2-C3-C4 -180°; C2-C3-C4-P5 177°; C3-C4-P5-O6 -55°; C4-P5-O7-C8 96°; C4-P5-O9-C10 -173°, 0.000
- 2: C1-C2-C3-C4 -179°; C2-C3-C4-P5 176°; C3-C4-P5-O6 -60°; C4-P5-O7-C8 175°; C4-P5-O9-C10 -107°, 0.004
- 3: C1-C2-C3-C4 180°; C2-C3-C4-P5 178°; C3-C4-P5-O6 179°; C4-P5-O7-C8 -96°; C4-P5-O9-C10 174°, 0.007
- 4: C1-C2-C3-C4 -177°; C2-C3-C4-P5 -66°; C3-C4-P5-O6 -39°; C4-P5-O7-C8 92°; C4-P5-O9-C10 -174°, 0.021
- 5: C1-C2-C3-C4 -64°; C2-C3-C4-P5 180°; C3-C4-P5-O6 -59°; C4-P5-O7-C8 -109°; C4-P5-O9-C10 175°, 0.026

CN(C)CCCCC(=O)N=[N+]=[N-]

- 1: C1-N2-C4-C5 -164°; N2-C4-C5-C6 69°; C4-C5-C6-C7 -63°; C5-C6-C7-C8 82°; C6-C7-C8-O9 27°, 0.000
- 2: C1-N2-C4-C5 -173°; N2-C4-C5-C6 48°; C4-C5-C6-C7 55°; C5-C6-C7-C8 -81°; C6-C7-C8-O9 117°, 0.028
- 3: C1-N2-C4-C5 -65°; N2-C4-C5-C6 -49°; C4-C5-C6-C7 -52°; C5-C6-C7-C8 -63°; C6-C7-C8-O9 -19°, 0.070
- 4: C1-N2-C4-C5 172°; N2-C4-C5-C6 -56°; C4-C5-C6-C7 -178°; C5-C6-C7-C8 69°; C6-C7-C8-O9 13°, 0.081
- 5: C1-N2-C4-C5 66°; N2-C4-C5-C6 48°; C4-C5-C6-C7 54°; C5-C6-C7-C8 174°; C6-C7-C8-O9 -1°, 0.083